# Enthalpies of homolysis, calculated (gas phase, 298.15 K, machine-learned potential, ±0.02 eV)

## CC(C)c1ncccc1S(C)=O

bond: radicals formed | enthalpy of homolysis (eV)
- C-C: [CH3] + C[CH]c1ncccc1S(C)=O | 3.349
- C-C: C[CH]C + CS(=O)c1[c]nccc1 | 4.239
- C-S: CC(C)c1[c]cccn1 + C[S]=O | 2.833
- C-S: CC(C)c1ncccc1[S]=O + [CH3] | 2.240
- C-H: [CH2]C(C)c1ncccc1S(C)=O + [H] | 4.448
- C-H: C[C](C)c1ncccc1S(C)=O + [H] | 3.897
- C-H: CC(C)c1n[c]ccc1S(C)=O + [H] | 4.657
- C-H: CC(C)c1nc[c]cc1S(C)=O + [H] | 4.924
- C-H: CC(C)c1ncc[c]c1S(C)=O + [H] | 4.989
- C-H: [CH2]S(=O)c1cccnc1C(C)C + [H] | 4.439

## CCC(CCN(C)C)C(C)(C)C

- C-C: [CH3] + [CH2]C(CCN(C)C)C(C)(C)C | 3.765
- C-C: [CH2]C + CN(C)CC[CH]C(C)(C)C | 3.610
- C-C: CC[CH]C(C)(C)C + [CH2]CN(C)C | 3.638
- C-C: [CH2]C(CC)C(C)(C)C + [CH2]N(C)C | 3.396
- C-N: [CH2]CC(CC)C(C)(C)C + C[N]C | 3.452
- C-N: CCC(CC[N]C)C(C)(C)C + [CH3] | 3.389
- C-C: CC[CH]CCN(C)C + C[C](C)C | 3.488
- C-C: CCC(CCN(C)C)[C](C)C + [CH3] | 3.609
- C-H: [CH2]CC(CCN(C)C)C(C)(C)C + [H] | 4.364
- C-H: C[CH]C(CCN(C)C)C(C)(C)C + [H] | 4.127
- C-H: CC[C](CCN(C)C)C(C)(C)C + [H] | 4.151
- C-H: CCC([CH]CN(C)C)C(C)(C)C + [H] | 4.148
- C-H: CCC(C[CH]N(C)C)C(C)(C)C + [H] | 3.981
- C-H: [CH2]N(C)CCC(CC)C(C)(C)C + [H] | 3.999
- C-H: [CH2]C(C)(C)C(CC)CCN(C)C + [H] | 4.403